# Tautomers (calculated, gas phase, 298.15 K, ±0.2 to 0.7 kcal/mol)

tautomer A,tautomer B,ΔH (A to B) (kcal/mol),ΔG (A to B) (kcal/mol),B at equilibrium (%)
C=C(O)c1ccc2ccc(C(F)(F)F)cc2n1,CC(=O)c1ccc2ccc(C(F)(F)F)cc2n1,-7.7,-8.5,>99
COC(=O)c1cccc(C(O)=CN(C)C)c1,COC(=O)c1cccc(C(=O)CN(C)C)c1,-5.2,-5.1,>99
C#CCC1=C(O)OCC1,C#CCC1CCOC1=O,-24.5,-23.8,>99
C=CC#CO,C=CC=C=O,-31.6,-30.6,>99
C=C(O)NC(N)Cc1ccncc1,CC(=O)NC(N)Cc1ccncc1,-24.3,-25.4,>99
CC(O)=NC(N)Cc1ccncc1,CC(=O)NC(N)Cc1ccncc1,-10.2,-11.2,>99
Fc1ccc[nH]c1=S,Fc1cccnc1S,-2.7,-3.0,>99
Cc1ccn(C(=N)O)c1,Cc1ccn(C(N)=O)c1,-14.4,-14.5,>99
CSC=C(O)N(C)CCl,CSCC(=O)N(C)CCl,-16.0,-16.9,>99